Conformers (calculated, gas phase, atoms numbered as in the SMILES, hydrogens last, machine-learned potential, ±0.4 kJ/mol):

**O=C[C@H]1C[C@H](Br)CO1**

conformer,shape,relative energy (kJ/mol)
1,O1-C2-C3-C4 34°,0.0
2,O1-C2-C3-C4 28°,0.4
3,O1-C2-C3-C4 -97°,6.5

**O=C[C@H]1C[C@@H](Cc2ccccc2)CO1**

conformer,shape,relative energy (kJ/mol)
1,O1-C2-C3-C4 43°; C4-C5-C6-C7 -67°; C5-C6-C7-C8 -78°,0.0
2,O1-C2-C3-C4 96°; C4-C5-C6-C7 -66°; C5-C6-C7-C8 -77°,2.5
3,O1-C2-C3-C4 95°; C4-C5-C6-C7 178°; C5-C6-C7-C8 -103°,2.7
4,O1-C2-C3-C4 27°; C4-C5-C6-C7 179°; C5-C6-C7-C8 -100°,3.7
5,O1-C2-C3-C4 25°; C4-C5-C6-C7 -63°; C5-C6-C7-C8 104°,4.2

**O=C[C@H]1C[C@H](Cl)CO1**

conformer,shape,relative energy (kJ/mol)
1,O1-C2-C3-C4 28°,0.0
2,O1-C2-C3-C4 31°,0.4
3,O1-C2-C3-C4 -99°,6.6

**O=C[C@H]1C[C@H](O)CO1**

conformer,shape,relative energy (kJ/mol)
1,O1-C2-C3-C4 98°; C4-C5-O6-H14 -71°,0.0
2,O1-C2-C3-C4 51°; C4-C5-O6-H14 -170°,2.2
3,O1-C2-C3-C4 34°; C4-C5-O6-H14 73°,4.2
4,O1-C2-C3-C4 -103°; C4-C5-O6-H14 -167°,8.4
5,O1-C2-C3-C4 -101°; C4-C5-O6-H14 170°,10.6